## Computed geometry (isolated molecules, Å, at the energy minimum)

### O=[N+]([O-])C[C@@H](Cl)C1CCC1, C6H10ClNO2

20
O=[N+]([O-])C[C@@H](Cl)C1CCC1
H -0.107 1.763 0.272
H -0.039 -0.837 -1.316
H 2.085 0.508 -1.455
C 1.728 1.143 -0.652
N 2.305 0.602 0.618
C 0.212 1.146 -0.565
H -2.375 -1.616 1.463
H 2.115 2.153 -0.751
H -1.708 -2.476 0.063
C -1.929 -0.339 -0.354
Cl -0.371 1.971 -2.047
C -0.397 -0.230 -0.482
H 0.524 -1.742 0.943
H -2.501 -0.497 -1.264
H -0.247 -0.336 1.702
O 2.031 1.207 1.644
C -1.715 -1.531 0.604
O 3.001 -0.397 0.550
H -2.330 0.526 0.175
C -0.281 -1.017 0.852

Rotational constants (GHz): 1.265, 0.975, 0.619

### O=[N+]([O-])C[C@@H](Cl)CF, C3H5ClFNO2

13
O=[N+]([O-])C[C@@H](Cl)CF
H -0.071 1.281 0.737
F -1.814 -0.579 1.442
Cl -0.332 1.385 -1.590
C 0.632 -0.594 -0.020
H -2.459 0.891 0.223
H -2.057 -0.659 -0.556
H 0.470 -1.278 -0.846
C -0.351 0.550 -0.017
O 2.355 0.850 0.555
O 2.767 -0.685 -0.923
N 2.036 -0.096 -0.147
C -1.764 0.055 0.212
H 0.586 -1.120 0.932

Rotational constants (GHz): 2.216, 1.170, 0.887

### O=[N+]([O-])C[C@@H](Cl)[N+](=O)[O-], C2H3ClN2O4

12
O=[N+]([O-])C[C@@H](Cl)[N+](=O)[O-]
C -0.586 0.686 -0.293
H 0.003 -0.193 1.616
N 0.707 1.411 -0.493
O 0.633 -1.555 -1.119
H -0.918 0.357 -1.271
Cl -1.994 -1.222 0.919
C -0.423 -0.468 0.660
O 1.009 -2.271 0.901
O 0.710 2.275 -1.346
H -1.286 1.410 0.114
N 0.497 -1.525 0.092
O 1.648 1.095 0.220

Rotational constants (GHz): 2.118, 1.041, 0.821